Enthalpies of isomers, calculated (gas phase, 298.15 K)

**C4H9ClN2 (±1.4 kJ/mol)**

{"isomer": "NN[C@@H]1CC[C@H]1Cl", "enthalpy_above_the_lowest_of_these_kj_per_mol": 153}
{"isomer": "ClN1CCNCC1", "enthalpy_above_the_lowest_of_these_kj_per_mol": 123}
{"isomer": "N[C@@H]1CCN(Cl)C1", "enthalpy_above_the_lowest_of_these_kj_per_mol": 112}
{"isomer": "NN1CC[C@@H](Cl)C1", "enthalpy_above_the_lowest_of_these_kj_per_mol": 100}
{"isomer": "CN(/C=C/Cl)CN", "enthalpy_above_the_lowest_of_these_kj_per_mol": 86}
{"isomer": "NCC/N=C/CCl", "enthalpy_above_the_lowest_of_these_kj_per_mol": 58}
{"isomer": "NCC/C=N/CCl", "enthalpy_above_the_lowest_of_these_kj_per_mol": 57}
{"isomer": "CN(C)/C=N/CCl", "enthalpy_above_the_lowest_of_these_kj_per_mol": 53}
{"isomer": "C/N=C(\\N)CCCl", "enthalpy_above_the_lowest_of_these_kj_per_mol": 0}

**C11H15NO3 (±3 kJ/mol)**

{"isomer": "CC(=O)OC[C@@H](CO)c1ccc(N)cc1", "enthalpy_above_the_lowest_of_these_kj_per_mol": 18}
{"isomer": "CCCOC(=O)OCc1ccc(N)cc1", "enthalpy_above_the_lowest_of_these_kj_per_mol": 12}
{"isomer": "CO[C@@](O)(CC(N)=O)Cc1ccccc1", "enthalpy_above_the_lowest_of_these_kj_per_mol": 0}

**C6H11FO (±0.8 kJ/mol)**

{"isomer": "OCC[C@@H]1CC[C@@H]1F", "enthalpy_above_the_lowest_of_these_kj_per_mol": 10}
{"isomer": "OCC[C@@H]1CC[C@H]1F", "enthalpy_above_the_lowest_of_these_kj_per_mol": 0}

**C9H14BrN9O2 (±1.3 kJ/mol)**

{"isomer": "CCO[C@@](NC)(N(O)/C=C/n1ccnn1)n1nnc(Br)n1", "enthalpy_above_the_lowest_of_these_kj_per_mol": 9}
{"isomer": "CCO[C@@](NC)(N(O)/C=C\\n1ccnn1)n1nnc(Br)n1", "enthalpy_above_the_lowest_of_these_kj_per_mol": 0}